**Bond lengths and angles of COCC(=O)/C=C\CC(C)(C)C, calculated (isolated molecules, atoms numbered as in the SMILES, hydrogens last)**

{"bond": "C1-O2", "length_angstrom": 1.414}
{"bond": "O2-C3", "length_angstrom": 1.405}
{"bond": "C3-C4", "length_angstrom": 1.526}
{"bond": "C4=O5", "length_angstrom": 1.217}
{"bond": "C4-C6", "length_angstrom": 1.478}
{"bond": "C6=C7", "length_angstrom": 1.343}
{"bond": "C7-C8", "length_angstrom": 1.493}
{"bond": "C8-C9", "length_angstrom": 1.546}
{"bond": "C9-C10", "length_angstrom": 1.526}
{"bond": "C9-C11", "length_angstrom": 1.527}
{"bond": "C9-C12", "length_angstrom": 1.526}
{"bond": "C1-H13", "length_angstrom": 1.085}
{"bond": "C1-H14", "length_angstrom": 1.093}
{"bond": "C1-H15", "length_angstrom": 1.094}
{"bond": "C3-H16", "length_angstrom": 1.091}
{"bond": "C3-H17", "length_angstrom": 1.094}
{"bond": "C6-H18", "length_angstrom": 1.082}
{"bond": "C7-H19", "length_angstrom": 1.085}
{"bond": "C8-H20", "length_angstrom": 1.087}
{"bond": "C8-H21", "length_angstrom": 1.094}
{"bond": "C10-H22", "length_angstrom": 1.091}
{"bond": "C10-H23", "length_angstrom": 1.091}
{"bond": "C10-H24", "length_angstrom": 1.089}
{"bond": "C11-H25", "length_angstrom": 1.090}
{"bond": "C11-H26", "length_angstrom": 1.091}
{"bond": "C11-H27", "length_angstrom": 1.092}
{"bond": "C12-H28", "length_angstrom": 1.091}
{"bond": "C12-H29", "length_angstrom": 1.091}
{"bond": "C12-H30", "length_angstrom": 1.091}

{"angle": "C1-O2-C3", "value_degrees": 111.6}
{"angle": "O2-C3-C4", "value_degrees": 114.4}
{"angle": "C3-C4-O5", "value_degrees": 119.1}
{"angle": "C3-C4-C6", "value_degrees": 116.0}
{"angle": "O5-C4-C6", "value_degrees": 124.8}
{"angle": "C4-C6-C7", "value_degrees": 125.9}
{"angle": "C6-C7-C8", "value_degrees": 128.2}
{"angle": "C7-C8-C9", "value_degrees": 114.1}
{"angle": "C8-C9-C10", "value_degrees": 110.3}
{"angle": "C8-C9-C11", "value_degrees": 110.7}
{"angle": "C8-C9-C12", "value_degrees": 107.5}
{"angle": "C10-C9-C11", "value_degrees": 109.7}
{"angle": "C10-C9-C12", "value_degrees": 109.3}
{"angle": "C11-C9-C12", "value_degrees": 109.2}